## Computed isomers of C15H25BrN2 (gas phase, 298.15 K, from a machine-learned potential, ±0.3 kcal/mol)

| isomer | relative enthalpy (kcal/mol) |
| --- | --- |
| C=C[C@@]1(Br)CN[C@@H]2[C@H]3C[C@@H](C)C[C@H](C)[C@H]3N[C@@H]2C1 | 0.0 |
| C=C[C@@]1(Br)CN[C@@H]2[C@H]3C[C@@H](C)C[C@@H](C)[C@@H]3N[C@H]2C1 | 2.2 |
| C=C[C@@]1(Br)CN[C@@H]2[C@H]3C[C@H](C)C[C@@H](C)[C@H]3N[C@@H]2C1 | 4.9 |
| C=C[C@@]1(Br)CN[C@@H]2[C@H]3C[C@H](C)C[C@H](C)[C@@H]3N[C@H]2C1 | 8.3 |